Enthalpies of isomers (computed, isolated molecules, 298.15 K):

C5H4F4O2 (±0.2 kcal/mol)

isomer: enthalpy above the lowest of these (kcal/mol)
O=C1O[C@H](F)C[C@H]1C(F)(F)F: 0.0
O=C1O[C@H](F)C[C@@H]1C(F)(F)F: 1.6

C11H13BrN2O3S (±0.3 kcal/mol)

O=C(N[C@H]1OC[C@@H](Br)S1)[C@@H]1CCCc2ocnc21: 0.0
O=C(N[C@H]1OC[C@H](Br)S1)[C@@H]1CCCc2ocnc21: 0.0
O=C(N[C@H]1OC[C@H](Br)S1)[C@H]1CCCc2ocnc21: 0.7
O=C(N[C@H]1OC[C@@H](Br)S1)[C@H]1CCCc2ocnc21: 0.9

C4H3N5OS (±0.5 kcal/mol)

N#CNc1nnc(C(N)=O)s1: 0.0
CN(C#N)C(=O)c1nnsn1: 21.3

C9H11N3O4S (±0.7 kcal/mol)

NC(=O)CNS(=O)(=O)c1cccc(C(N)=O)c1: 0.0
CC(=O)Nc1nc(C(C)=O)cc(S(C)(=O)=O)n1: 20.5
O=C(O)[C@H]1CC[C@H](O)[C@H](C(=O)c2nnsn2)C1: 28.4
O=[N+]([O-])[C@]1(CO)COC[C@H]1Sc1cnccn1: 106.5

C8H17N7O6S (±0.3 kcal/mol)

NCCO/N=C/N(O)[C@H](CN)Nc1noc(S(=O)(=O)CO)n1: 0.0
NCCO/N=C\N(O)[C@H](CN)Nc1noc(S(=O)(=O)CO)n1: 4.0

C5H6ClN3O2S (±0.5 kcal/mol)

COC(=O)C[C@H](Cl)c1nnsn1: 0.0
CNS(=O)(=O)c1ccc(Cl)nn1: 24.4

C10H12ClN3OS (±0.3 kcal/mol)

C[C@H]1S[C@@H](C(=O)Nc2ccncn2)C[C@@H]1Cl: 0.0
C[C@H]1S[C@H](C(=O)Nc2ccncn2)C[C@@H]1Cl: 0.4
C[C@H]1S[C@@H](C(=O)Nc2ccncn2)C[C@H]1Cl: 0.5
C[C@H]1S[C@H](C(=O)Nc2ccncn2)C[C@H]1Cl: 1.1

C7H12O5 (±0.2 kcal/mol)

CC(=O)C[C@H](O)[C@@H](O)CC(=O)O: 0.0
CC(=O)C[C@H](O)[C@H](O)CC(=O)O: 0.7